Geometry (computed, isolated molecules, Å, at the energy minimum)

**CO[C@]1(F)CCC[C@H](C(C)(C)C#N)[C@@H]1S, C11H18FNOS**

Rotational constants (GHz): 0.837, 0.416, 0.386

33
CO[C@]1(F)CCC[C@H](C(C)(C)C#N)[C@@H]1S C11H18FNOS
O -1.078 2.817 0.537
H 1.665 -0.899 -1.939
C 1.344 1.221 -1.751
C -0.608 0.420 0.330
H -1.456 -1.855 1.490
H -0.758 0.262 1.396
F 0.973 2.001 0.984
C -0.455 -2.281 1.452
C -1.534 2.722 1.882
N -1.292 -3.083 -1.794
C 0.495 -0.534 -0.161
C -0.148 1.874 0.147
H -2.734 1.287 -0.194
H -2.105 3.626 2.064
C 0.876 -0.224 -1.609
H -2.182 1.856 2.027
H 1.357 -3.880 0.204
H 2.178 -2.462 0.872
H -0.533 -3.350 1.642
C 0.284 2.199 -1.262
H 1.579 1.433 -2.794
H -0.696 2.676 2.575
H 0.650 3.225 -1.262
H 0.155 -1.836 2.239
C -0.646 -2.603 -0.962
H 2.065 -2.685 -0.880
H 0.015 -0.399 -2.257
H 2.263 1.366 -1.179
C 1.540 -2.816 0.063
H 1.359 -0.306 0.471
S -2.189 0.113 -0.529
C 0.214 -2.041 0.094
H -0.600 2.154 -1.897

**CO[C@]1(F)CCC[C@@H](C(C)(C)C#N)[C@@H]1S, C11H18FNOS**

Rotational constants (GHz): 0.819, 0.429, 0.355

33
CO[C@]1(F)CCC[C@@H](C(C)(C)C#N)[C@@H]1S C11H18FNOS
H 0.086 1.209 0.454
C -1.807 -0.593 -0.326
C -0.496 -0.222 -1.027
C 2.961 0.969 0.445
S -0.803 0.821 -2.476
C 0.729 -0.727 1.097
O -2.369 0.586 0.126
F -2.658 -1.173 -1.259
H -1.104 1.935 -1.801
C 1.886 0.762 -0.637
H -4.302 -0.162 0.253
C -3.607 0.460 0.813
C 0.527 0.321 -0.008
H 1.191 -1.623 0.671
C -1.582 -1.630 0.757
C 2.418 -0.231 -1.675
H 1.412 -0.343 1.851
H 2.590 1.596 1.255
H -4.007 1.465 0.894
H -3.467 0.051 1.815
H 3.282 0.013 0.852
H -2.536 -1.893 1.213
H -0.112 -1.151 -1.456
N 1.704 3.178 -1.660
H 3.404 0.082 -2.013
H 1.766 -0.293 -2.543
H 3.826 1.460 0.004
H -1.201 -2.531 0.273
H -0.995 -0.233 2.278
H 2.512 -1.219 -1.224
C 1.732 2.092 -1.260
C -0.582 -1.110 1.774
H -0.397 -1.864 2.539

**CO[C@]1(F)CCC[C@@H](C(N)=O)[C@H]1F, C8H13F2NO2**

Rotational constants (GHz): 1.192, 0.629, 0.553

26
CO[C@]1(F)CCC[C@@H](C(N)=O)[C@H]1F C8H13F2NO2
H 2.232 2.450 -0.684
C 1.139 -1.346 -1.043
C -0.329 -1.475 -1.439
O -1.131 -1.683 0.751
H 1.402 0.698 -1.650
C -1.225 -0.887 -0.374
H -2.922 -1.007 1.566
O 0.195 2.584 1.711
H 1.330 -1.962 -0.164
H 1.768 -1.724 -1.848
H 0.697 0.070 1.252
H -1.524 1.001 0.664
C 1.506 0.105 -0.737
C -1.912 -1.271 1.873
H -0.616 -2.517 -1.576
H -1.450 -0.430 2.394
H 2.546 0.165 -0.415
H -0.525 -0.938 -2.367
H 1.932 3.761 0.396
C 0.844 2.106 0.800
C 0.592 0.673 0.347
H -1.949 -2.126 2.540
F -1.034 1.295 -1.253
C -0.863 0.566 -0.081
F -2.535 -0.897 -0.831
N 1.831 2.788 0.169

**CO[C@]1(F)CCC[C@@H](C(N)=O)[C@@H]1F, C8H13F2NO2**

Rotational constants (GHz): 1.326, 0.591, 0.499

26
CO[C@]1(F)CCC[C@@H](C(N)=O)[C@@H]1F C8H13F2NO2
F 0.042 2.295 0.348
C -1.208 0.322 -0.115
O 1.591 0.501 -0.861
F 2.188 0.827 1.288
H -3.514 2.738 -0.156
N -2.739 2.180 -0.470
C -2.529 1.015 0.200
H 0.311 -1.831 -1.085
H -0.304 0.920 1.763
H -1.947 2.662 -0.857
H -0.962 0.476 -1.168
C 1.240 0.254 0.449
H 3.609 0.098 -0.579
H -2.077 -1.613 -0.429
H 3.050 0.372 -2.240
C -1.298 -1.172 0.191
H 0.882 -1.281 1.868
H 2.695 -1.169 -1.440
H 2.097 -1.692 0.675
O -3.341 0.545 0.973
H -0.049 -2.927 0.239
C 0.036 -1.875 -0.029
H -1.623 -1.294 1.225
C -0.085 0.959 0.694
C 1.127 -1.216 0.807
C 2.808 -0.094 -1.291

**CO[C@]1(F)CCS[C@@H](Cl)C1, C6H10ClFOS**

Rotational constants (GHz): 1.357, 0.758, 0.594

20
CO[C@]1(F)CCS[C@@H](Cl)C1 C6H10ClFOS
C 1.154 0.098 -1.315
H -1.267 -1.556 -1.109
F -0.652 1.341 1.653
S -0.163 0.023 -2.550
O -0.224 -0.816 1.142
H -1.908 1.389 -0.570
H 0.760 -1.926 2.502
C -0.412 0.448 0.610
H 1.834 -1.000 1.440
C -1.661 0.381 -0.240
H -2.465 0.011 0.396
Cl 2.605 0.728 -2.132
C 0.899 -0.973 2.002
H -2.376 -0.557 -2.049
H 0.938 -0.177 2.743
H 1.401 -0.910 -0.988
H 0.569 1.988 -0.499
C -1.476 -0.539 -1.437
H 1.647 1.060 0.540
C 0.798 0.987 -0.139

**CO[C@]1(F)NCC[C@@]1(Oc1cc[nH]c1)S(N)(=O)=O, C9H14FN3O4S**

Rotational constants (GHz): 0.557, 0.370, 0.280

32
CO[C@]1(F)NCC[C@@]1(Oc1cc[nH]c1)S(N)(=O)=O C9H14FN3O4S
C -0.237 -2.366 -0.754
H -2.475 1.496 1.731
H 1.431 -2.790 0.356
C 1.452 -0.879 -0.169
O 0.162 1.056 0.590
O 1.641 -0.099 -1.273
N 1.211 -2.256 -0.475
H -0.635 -3.221 -0.216
H -0.220 2.494 -1.837
H -0.400 -2.523 -1.818
H -1.816 -1.209 0.276
C -1.004 2.428 -1.104
H 3.646 -0.486 -1.645
C -0.948 1.727 0.126
H -2.703 3.626 -1.911
N -2.925 2.668 -0.020
C -2.250 3.005 -1.160
O 0.432 -2.267 2.340
H 2.110 -0.248 2.764
F 2.568 -0.809 0.648
S 0.060 -0.889 2.262
C -0.906 -1.050 -0.297
H -1.145 -0.411 -1.145
N 1.174 -0.029 3.077
H 2.663 0.133 -2.990
C 0.172 -0.345 0.520
C -2.141 1.886 0.787
H -3.857 2.959 0.204
C 2.681 -0.546 -2.145
H 0.978 0.962 3.023
O -1.218 -0.448 2.721
H 2.499 -1.568 -2.470